Conformers (calculated, isolated molecules, atoms numbered as in the SMILES, hydrogens last, from a machine-learned potential, ±0.1 kcal/mol)

Cc1nccc(C2CC2)n1:

| conformer | shape | relative energy (kcal/mol) |
| --- | --- | --- |
| 1 | C5-C6-C7-C8 146° | 0.00 |
| 2 | C5-C6-C7-C8 -35° | 1.77 |

Cc1nccc(O)n1:

| conformer | shape | relative energy (kcal/mol) |
| --- | --- | --- |
| 1 | C5-C6-O7-H14 180° | 0.00 |
| 2 | C5-C6-O7-H14 0° | 4.82 |

FC(F)(F)c1ccnc(Cc2ccccc2)n1:

| conformer | shape | relative energy (kcal/mol) |
| --- | --- | --- |
| 1 | F1-C2-C5-C6 120°; N8-C9-C10-C11 93°; C9-C10-C11-C12 -96° | 0.00 |
| 2 | F1-C2-C5-C6 124°; N8-C9-C10-C11 -89°; C9-C10-C11-C12 96° | 0.00 |
| 3 | F1-C2-C5-C6 5°; N8-C9-C10-C11 89°; C9-C10-C11-C12 -90° | 0.03 |
| 4 | F1-C2-C5-C6 119°; N8-C9-C10-C11 -86°; C9-C10-C11-C12 -75° | 0.04 |

FC(F)(F)c1ccnc(S)n1:

| conformer | shape | relative energy (kcal/mol) |
| --- | --- | --- |
| 1 | F1-C2-C5-C6 119°; N8-C9-S10-H14 180° | 0.00 |
| 2 | F1-C2-C5-C6 120°; N8-C9-S10-H14 0° | 0.14 |

Fc1nccc(Cc2ccccc2)n1:

| conformer | shape | relative energy (kcal/mol) |
| --- | --- | --- |
| 1 | C5-C6-C7-C8 96°; C6-C7-C8-C9 -104° | 0.00 |
| 2 | C5-C6-C7-C8 72°; C6-C7-C8-C9 68° | 0.08 |
| 3 | C5-C6-C7-C8 48°; C6-C7-C8-C9 -114° | 0.13 |

N#Cc1ccnc(C(N)=O)n1:

| conformer | shape | relative energy (kcal/mol) |
| --- | --- | --- |
| 1 | N6-C7-C8-N9 -179°; C7-C8-N9-H14 -2° | 0.00 |
| 2 | N6-C7-C8-N9 0°; C7-C8-N9-H14 0° | 0.38 |